Relaxed molecules: calculated positions (Å); atoms in no particular order

atom  x (Å)   y (Å)   z (Å)
C1    -0.428  -1.867  -0.428
C2    -1.662  -1.059  -0.720
H3    0.130   -2.093  -1.338
H4    3.556   2.215   1.860
H5    -0.678  -2.803  0.069
B6    -2.494  -0.473  0.477
H7    -2.937  -0.301  -2.216
N8    3.402   2.481   0.907
C9    -2.034  -0.851  -1.988
H10   2.025   0.443   1.793
C11   2.619   1.740   0.075
O12   2.521   1.994   -1.113
O13   -3.748  -0.007  0.233
H14   0.987   0.051   -1.069
H15   -1.077  -0.684  1.779
O16   -2.000  -0.416  1.746
H17   3.964   3.205   0.502
O18   0.441   -1.196  0.507
C19   1.903   0.628   0.735
C20   1.110   -0.145  -0.011
H21   -4.145  0.365   1.024
H22   -1.453  -1.224  -2.824

SMILES: C=C(CO/C=C/C(N)=O)B(O)O

---

atom  x (Å)   y (Å)   z (Å)
N1    -0.354  -0.235  0.138
C2    -1.307  -1.140  0.435
H3    1.071   5.372   0.217
H4    -0.193  -4.025  -2.089
H5    3.134   5.773   -0.959
C6    0.250   3.396   0.320
H7    4.108   4.548   -1.524
C8    -2.287  -4.028  0.491
H9    0.310   -2.331  -2.053
H10   -2.517  -3.961  1.555
H11   -3.595  1.016   1.661
N12   -1.744  1.526   0.938
H13   3.573   2.215   -1.238
C14   2.638   2.548   -0.804
C15   -2.681  0.629   1.228
H16   -1.372  -2.744  -2.383
H17   0.470   -3.291  2.091
C18   -2.515  -0.730  0.996
C19   1.652   1.627   -0.494
H20   1.006   -4.374  0.803
C21   1.233   4.321   0.012
C22   0.442   2.036   0.072
C23   -0.496  -3.018  -1.796
C24   2.441   3.909   -0.557
H25   -0.683  3.719   0.757
Si26  -0.851  -2.927  0.031
H27   1.808   0.577   -0.688
N28   3.454   4.831   -0.815
H29   -3.293  -1.437  1.245
C30   -0.608  1.053   0.399
C31   0.667   -3.360  1.022
H32   -3.187  -3.763  -0.067
H33   1.476   -2.669  0.785
H34   -2.056  -5.071  0.269

SMILES: C[Si](C)(C)c1ccnc(-c2ccc(N)cc2)n1

---

atom  x (Å)   y (Å)   z (Å)
H1    1.021   -2.769  -1.752
C2    0.050   -2.843  -1.266
C3    0.180   2.561   0.549
P4    -0.629  -1.205  -1.098
H5    1.111   0.370   2.233
O6    -0.878  -0.490  -2.349
H7    2.879   0.383   2.055
H8    -3.084  0.035   -0.953
O9    0.340   -0.425  -0.103
P10   1.847   1.815   0.388
H11   -0.611  -3.441  -1.888
H12   -0.147  2.938   -0.418
H13   2.067   1.760   2.794
H14   0.234   3.400   1.241
C15   -2.830  -0.413  0.004
O16   -1.885  -1.475  -0.183
H17   -0.547  1.840   0.919
C18   1.419   0.358   -0.652
H19   -2.416  0.342   0.670
H20   1.142   0.708   -1.647
H21   0.164   -3.309  -0.290
C22   1.979   0.995   2.023
H23   2.304   -0.276  -0.737
H24   -3.709  -0.858  0.457

SMILES: CO[P@@](C)(=O)OCP(C)C

---

atom  x (Å)   y (Å)   z (Å)
O1    0.421   -0.431  -2.378
C2    -1.502  -0.729  -0.471
C3    -0.746  1.262   0.655
H4    4.447   0.005   -0.003
H5    -1.976  1.932   2.301
H6    -1.373  -1.458  -1.255
O7    2.936   -0.038  -1.419
C8    -1.824  1.198   1.526
H9    1.280   -0.518  -2.803
C10   -0.574  0.302   -0.342
H11   -0.037  2.074   0.749
C12   1.870   -0.098  -0.498
H13   -3.324  -1.593  0.306
N14   -3.877  0.084   2.285
C15   -2.729  0.158   1.374
H16   4.893   -0.482  -1.652
H17   0.792   1.416   -1.539
O18   -3.976  0.949   3.142
H19   4.008   -1.611  -0.601
H20   1.718   -1.128  -0.153
O21   -4.664  -0.839  2.133
C22   -2.590  -0.807  0.390
C23   4.132   -0.562  -0.882
H24   2.067   0.539   0.371
C25   0.631   0.375   -1.238

SMILES: COC[C@@H](O)c1ccc([N+](=O)[O-])cc1

---

atom  x (Å)   y (Å)   z (Å)
H1    0.785   -0.515  4.906
H2    -1.967  -0.106  -4.289
C3    0.493   -0.275  -3.945
H4    -1.101  -0.081  -2.466
C5    -0.236  -0.274  -5.071
H6    1.564   -0.362  -4.064
O7    -1.588  -0.176  -5.168
C8    -1.020  -0.062  0.283
C9    0.328   -0.067  -0.114
C10   0.138   0.364   4.891
O11   -0.842  0.260   3.876
H12   2.338   0.031   0.613
C13   -0.390  0.156   2.599
C14   -0.027  -0.170  -2.599
H15   -1.804  -0.154  -0.455
H16   -0.407  0.427   5.827
H17   1.830   -0.245  -1.655
H18   -2.412  0.049   1.916
C19   0.758   -0.171  -1.506
H20   1.733   0.229   2.973
H21   0.219   -0.355  -6.046
H22   0.746   1.260   4.762
C23   -1.375  0.048   1.612
C24   1.291   0.036   0.887
C25   0.950   0.149   2.234

SMILES: COc1ccc(/C=C/C=C\O)cc1

---

atom  x (Å)   y (Å)   z (Å)
H1    -0.918  -0.406  1.288
C2    0.849   -0.577  0.680
N3    0.439   0.135   -0.478
N4    -0.802  0.622   -0.790
O5    -0.072  -0.792  1.593
O6    -0.895  1.187   -1.855
O7    -1.710  0.454   0.020
O8    1.989   -0.923  0.741
H9    1.120   0.302   -1.200

SMILES: O=C(O)N[N+](=O)[O-]